Conformers (computed, gas phase, atoms numbered as in the SMILES, hydrogens last, machine-learned potential, ±0.4 kJ/mol)

C=CNc1ccnnc1Br:

conformer: shape | ΔE (kJ/mol)
- 1: C1-C2-N3-C4 -180°; C2-N3-C4-C5 0° | 0.0
- 2: C1-C2-N3-C4 -17°; C2-N3-C4-C5 -15° | 8.6
- 3: C1-C2-N3-C4 -168°; C2-N3-C4-C5 135° | 27.9

C=CNc1cnccc1F:

- 1: C1-C2-N3-C4 180°; C2-N3-C4-C5 1° | 0.0
- 2: C1-C2-N3-C4 0°; C2-N3-C4-C5 -37° | 6.2
- 3: C1-C2-N3-C4 -180°; C2-N3-C4-C5 179° | 9.8
- 4: C1-C2-N3-C4 -6°; C2-N3-C4-C5 -120° | 11.7

C=CNc1nc(Cl)c(/C=N/OC(F)(F)F)nc1SCSC:

- 1: C1-C2-N3-C4 -180°; C2-N3-C4-N5 1°; C6-C8-C9-N10 174°; C9-N10-O11-C12 179°; N10-O11-C12-F13 62° | 0.0
- 2: C1-C2-N3-C4 176°; C2-N3-C4-N5 0°; C6-C8-C9-N10 -177°; C9-N10-O11-C12 -180°; N10-O11-C12-F13 -180° | 1.0
- 3: C1-C2-N3-C4 180°; C2-N3-C4-N5 0°; C6-C8-C9-N10 176°; C9-N10-O11-C12 179°; N10-O11-C12-F13 -61° | 4.9
- 4: C1-C2-N3-C4 -178°; C2-N3-C4-N5 0°; C6-C8-C9-N10 -177°; C9-N10-O11-C12 -179°; N10-O11-C12-F13 -60° | 4.9
- 5: C1-C2-N3-C4 -180°; C2-N3-C4-N5 1°; C6-C8-C9-N10 0°; C9-N10-O11-C12 -180°; N10-O11-C12-F13 -60° | 11.1

C=CNc1nc(Cl)c(/C=N\OC(F)(F)F)nc1SCSC:

- 1: C1-C2-N3-C4 177°; C2-N3-C4-N5 -1°; C6-C8-C9-N10 -178°; C9-N10-O11-C12 179°; N10-O11-C12-F13 61° | 0.0
- 2: C1-C2-N3-C4 176°; C2-N3-C4-N5 0°; C6-C8-C9-N10 162°; C9-N10-O11-C12 -177°; N10-O11-C12-F13 -180° | 4.0
- 3: C1-C2-N3-C4 -177°; C2-N3-C4-N5 0°; C6-C8-C9-N10 -168°; C9-N10-O11-C12 177°; N10-O11-C12-F13 -61° | 4.1
- 4: C1-C2-N3-C4 175°; C2-N3-C4-N5 0°; C6-C8-C9-N10 168°; C9-N10-O11-C12 -177°; N10-O11-C12-F13 -62° | 4.1
- 5: C1-C2-N3-C4 176°; C2-N3-C4-N5 1°; C6-C8-C9-N10 -59°; C9-N10-O11-C12 177°; N10-O11-C12-F13 60° | 7.0

C=CNc1nc(Cl)nn1C(=O)n1nnnc1CN:

- 1: C1-C2-N3-C4 178°; C2-N3-C4-N5 -1°; N8-N9-C10-O11 -176°; N9-C10-N12-N13 -128°; N15-C16-C17-N18 -141°; hydrogen bond N3-H···O11 2.02 Å | 0.0
- 2: C1-C2-N3-C4 0°; C2-N3-C4-N5 -1°; N8-N9-C10-O11 -176°; N9-C10-N12-N13 -129°; N15-C16-C17-N18 -141°; hydrogen bond N3-H···O11 1.97 Å | 4.7
- 3: C1-C2-N3-C4 -180°; C2-N3-C4-N5 2°; N8-N9-C10-O11 170°; N9-C10-N12-N13 -57°; N15-C16-C17-N18 129°; hydrogen bond N3-H···O11 2.04 Å | 7.4
- 4: C1-C2-N3-C4 178°; C2-N3-C4-N5 0°; N8-N9-C10-O11 -171°; N9-C10-N12-N13 -135°; N15-C16-C17-N18 69°; hydrogen bond N3-H···O11 2.02 Å | 8.5
- 5: C1-C2-N3-C4 -177°; C2-N3-C4-N5 2°; N8-N9-C10-O11 165°; N9-C10-N12-N13 -37°; N15-C16-C17-N18 11°; hydrogen bond N3-H···O11 2.04 Å | 12.1

C=COB(O)[C@H]1C[C@H]2COCO[C@H]2[C@@H]2N[C@H](NN)N[C@H]21:

- 1: C1-C2-O3-B4 -179°; C2-O3-B4-O5 -1°; O3-B4-O5-H24 178°; O3-B4-C6-C7 45°; N15-C16-N17-N18 -54°; hydrogen bond O5-H···N19 1.79 Å | 0.0
- 2: C1-C2-O3-B4 180°; C2-O3-B4-O5 -1°; O3-B4-O5-H24 179°; O3-B4-C6-C7 43°; N15-C16-N17-N18 64°; hydrogen bond O5-H···N19 1.79 Å | 28.8
- 3: C1-C2-O3-B4 -142°; C2-O3-B4-O5 176°; O3-B4-O5-H24 -4°; O3-B4-C6-C7 -47°; N15-C16-N17-N18 -43°; hydrogen bond N18-H···N15 2.27 Å | 35.0
- 4: C1-C2-O3-B4 179°; C2-O3-B4-O5 0°; O3-B4-O5-H24 -180°; O3-B4-C6-C7 42°; N15-C16-N17-N18 77°; hydrogen bond O5-H···N19 1.79 Å | 35.5
- 5: C1-C2-O3-B4 -178°; C2-O3-B4-O5 -1°; O3-B4-O5-H24 -176°; O3-B4-C6-C7 15°; N15-C16-N17-N18 43°; hydrogen bond O5-H···N19 2.12 Å; hydrogen bond N18-H···N15 2.25 Å | 39.1